Reaction thermochemistry, computed (isolated molecules, 298.15 K, ±0.8 kcal/mol)

| reaction | reaction enthalpy (kcal/mol) | ΔG (kcal/mol) |
| --- | --- | --- |
| N#CC(Br)Cc1ccc(F)cc1 -> N#CC=Cc1ccc(F)cc1 + Br | 8.7 | -2.3 |
| N#CC(Br)Cc1ccc(F)cc1 + C -> CC(Br)C#N + Cc1ccc(F)cc1 | 2.8 | -0.1 |
| CS(=O)(=O)C1CCC(CCO)C1=O + CO -> COC1(O)C(CCO)CCC1S(C)(=O)=O | -8.3 | 5.8 |
| CS(=O)(=O)C1CCC(CCO)C1=O + ClCl -> CS(=O)(=O)C1C(=O)C(CCO)CC1Cl + Cl | -29.9 | -29.0 |